# Tautomeric equilibria, computed (gas phase, 298.15 K, ±1.4 to 3 kJ/mol)

| tautomer A | tautomer B | ΔH (A to B) (kJ/mol) | ΔG (A to B) (kJ/mol) |
| --- | --- | --- | --- |
| O=CCCCOC(F)(F)F | OC=CCCOC(F)(F)F | 34 | 35 |
| NNc1n[nH]c(F)n1 | NNc1nc(F)n[nH]1 | -10 | -9 |
| NNc1n[nH]c(F)n1 | NN=c1nc(F)[nH][nH]1 | 74 | 75 |
| NNc1n[nH]c(F)n1 | NNc1nnc(F)[nH]1 | 34 | 33 |
| NNc1n[nH]c(F)n1 | NN=c1[nH]nc(F)[nH]1 | 49 | 48 |
| C#CCC(=O)NO | C#CCC(O)N=O | 107 | 107 |
| C#CCC(=O)NO | C#CCC(O)=NO | 16 | 15 |
| C#CCC(=O)NO | C#CC=C(O)NO | 65 | 66 |
| COc1cccc(C(=O)CN(C)C)c1 | COc1cccc(C(O)=CN(C)C)c1 | 24 | 23 |
| C=CC=C(O)CC=C | CC=CC(=O)C=CC | -54 | -56 |
| C=CC=C(O)CC=C | C=CC=C(O)C=CC | -22 | -23 |
| C=CC=C(O)CC=C | C=CCC(=O)CC=C | -19 | -20 |
| C=CC=C(O)CC=C | C=CCC(=O)C=CC | -37 | -40 |
| N#CCC=CC(=O)CCl | N#CCC=CC(O)=CCl | 15 | 17 |
| N#CCC=CC(=O)CCl | N#CC=CCC(=O)CCl | -2 | -2 |
| N#CCC=CC(=O)CCl | N#CC=CCC(O)=CCl | 27 | 29 |
| N#CCC=CC(=O)CCl | N#CC=CC=C(O)CCl | 7 | 9 |
| CC1CC(=O)N(S(C)(=O)=O)C1 | CC1C=C(O)N(S(C)(=O)=O)C1 | 82 | 84 |
| CCSc1oc(SCC(=O)O)c(OC)c1OC(C)N | CCSc1oc(SC=C(O)O)c(OC)c1OC(C)N | 75 | 75 |